# Calculated enthalpies of isomers of C7H9N3 (isolated molecules, 298.15 K, ±0.009 eV)

{"isomer": "N[N@@]1C[C@@H]1c1ccncc1", "delta_h_relative_to_the_lowest_isomer_listed_ev": 0.000}
{"isomer": "N[N@@]1C[C@H]1c1ccncc1", "delta_h_relative_to_the_lowest_isomer_listed_ev": 0.150}